Relaxed molecules, calculated positions (Å). Atoms in the order of the SMILES, hydrogens last

# COc1ccc(/C=C/N(C)CCO)cc1

{"atoms": ["C", "O", "C", "C", "C", "C", "C", "C", "N", "C", "C", "C", "O", "C", "C", "H", "H", "H", "H", "H", "H", "H", "H", "H", "H", "H", "H", "H", "H", "H", "H", "H"],
 "positions": [[1.71, -2.13, -5.41], [1.47, -2.67, -4.13], [1.15, -1.79, -3.14], [0.95, -2.35, -1.87], [0.63, -1.54, -0.8], [0.48, -0.15, -0.95], [0.12, 0.74, 0.15], [-0.46, 0.34, 1.29], [-0.74, 1.12, 2.41], [-0.52, 2.54, 2.26], [-1.95, 0.77, 3.15], [-1.74, 0.97, 4.64], [-0.63, 0.23, 5.09], [0.7, 0.38, -2.22], [1.03, -0.42, -3.31], [1.97, -2.97, -6.05], [0.82, -1.64, -5.8], [2.54, -1.42, -5.39], [1.07, -3.41, -1.75], [0.52, -1.99, 0.17], [0.33, 1.79, 0.0], [-0.73, -0.7, 1.43], [0.52, 2.73, 1.99], [-0.73, 3.05, 3.2], [-1.16, 2.98, 1.48], [-2.81, 1.35, 2.8], [-2.15, -0.28, 2.96], [-2.62, 0.6, 5.17], [-1.63, 2.03, 4.88], [0.05, 0.35, 4.42], [0.6, 1.45, -2.37], [1.19, 0.04, -4.28]]}

Double bond: C7=C8
Aromatic bonds: C3:C4, C3:C15, C4:C5, C5:C6, C6:C14, C14:C15

# C#CC/C(C)=C\[Si](C)(C)C

{"atoms": ["C", "C", "C", "C", "C", "C", "Si", "C", "C", "C", "H", "H", "H", "H", "H", "H", "H", "H", "H", "H", "H", "H", "H", "H", "H", "H"],
 "positions": [[0.52, 2.93, 2.46], [-0.11, 1.99, 2.05], [-0.87, 0.86, 1.52], [-1.19, 1.02, 0.05], [-2.15, 2.14, -0.26], [-0.65, 0.23, -0.89], [0.6, -1.14, -0.69], [-0.11, -2.58, 0.28], [1.02, -1.74, -2.41], [2.15, -0.52, 0.14], [1.08, 3.76, 2.83], [-0.31, -0.06, 1.7], [-1.81, 0.77, 2.08], [-3.1, 1.97, 0.24], [-2.32, 2.22, -1.33], [-1.76, 3.08, 0.11], [-0.97, 0.45, -1.91], [-1.02, -2.95, -0.2], [-0.37, -2.31, 1.3], [0.6, -3.4, 0.32], [0.14, -2.11, -2.93], [1.44, -0.93, -3.01], [1.76, -2.54, -2.38], [2.88, -1.32, 0.23], [1.96, -0.12, 1.14], [2.6, 0.28, -0.45]]}

Double bond: C4=C6
Triple bond: C1#C2